Isomers, calculated (gas phase, 298.15 K)

**C14H16ClN5O3 (±1 kcal/mol)**

isomer: enthalpy above the lowest of these (kcal/mol)
NCC(=O)c1cc(CCOC(N)=O)c(NN)c2cnc(Cl)cc12: 0.0
C=Cc1cc([C@H](O)c2nn[nH]n2)nc(C(=O)O)c1[C@@H](C)CCCl: 26.4
NCc1cccc2c1[C@H](N)[C@H](Cl)[C@@]2(NN)C(=O)Oc1cnco1: 29.7
CN(CCN)c1c(Cl)cnnc1C(=O)Oc1ccccc1NO: 72.5
OCc1nc(OCC/C=C/c2ncno2)ncc1N[C@H]1C[C@@H]1Cl: 63.4

**C12H10F3N (±0.7 kcal/mol)**

FC(F)(F)c1c[nH]c2cc(C3CC3)ccc12: 19.8
FC(F)(F)c1ccc(N2C=CC=CC2)cc1: 28.9
C#CC[N@]1C[C@H]1c1ccc(C(F)(F)F)cc1: 75.9
CCc1ccc2ccc(C(F)(F)F)nc2c1: 0.0
C#CCC(=N)Cc1ccc(C(F)(F)F)cc1: 51.2

**C6H9ClO2 (±0.4 kcal/mol)**

C[C@H]1C(=O)OC[C@@H]1CCl: 0.0
C=C[C@H](Cl)OC(=O)CC: 15.9
CC#CCOCOCCl: 65.4
CC(=O)[C@H](CCl)CC=O: 13.6
C=C(C)C[C@H](Cl)C(=O)O: 8.2
O=C(O)C[C@H]1CC[C@@H]1Cl: 8.4
CC(=O)[C@H](C=O)CCCl: 15.4
CCC(=O)/C=C\[C@H](O)Cl: 22.1
CC#CC[C@H](O)[C@@H](O)Cl: 43.4
O=C[C@H]1CCC[C@H](Cl)O1: 17.4
C#CCC(Cl)(OC)OC: 64.2
COCC(=O)/C=C/CCl: 39.9